Conformers (computed, isolated molecules, atoms numbered as in the SMILES, hydrogens last, ±0.4 kJ/mol)

CC(=O)O/C=C/OCc1ccccc1

conformer  shape                                                                                        ΔE (kJ/mol)
1          C1-C2-O4-C5 180°; C2-O4-C5-C6 -179°; C5-C6-O7-C8 -2°; C6-O7-C8-C9 72°; O7-C8-C9-C10 40°      0.0
2          C1-C2-O4-C5 180°; C2-O4-C5-C6 -178°; C5-C6-O7-C8 0°; C6-O7-C8-C9 179°; O7-C8-C9-C10 -52°     0.5
3          C1-C2-O4-C5 -179°; C2-O4-C5-C6 -171°; C5-C6-O7-C8 -140°; C6-O7-C8-C9 68°; O7-C8-C9-C10 54°   6.5
4          C1-C2-O4-C5 180°; C2-O4-C5-C6 -178°; C5-C6-O7-C8 156°; C6-O7-C8-C9 66°; O7-C8-C9-C10 44°     6.6
5          C1-C2-O4-C5 -179°; C2-O4-C5-C6 -179°; C5-C6-O7-C8 145°; C6-O7-C8-C9 171°; O7-C8-C9-C10 148°  9.3

CC(=O)O/C=C\OCc1ccccc1

conformer  shape                                                                                       ΔE (kJ/mol)
1          C1-C2-O4-C5 176°; C2-O4-C5-C6 -161°; C5-C6-O7-C8 -3°; C6-O7-C8-C9 76°; O7-C8-C9-C10 -168°   0.0
2          C1-C2-O4-C5 -180°; C2-O4-C5-C6 176°; C5-C6-O7-C8 178°; C6-O7-C8-C9 -67°; O7-C8-C9-C10 141°  0.1
3          C1-C2-O4-C5 177°; C2-O4-C5-C6 -159°; C5-C6-O7-C8 2°; C6-O7-C8-C9 72°; O7-C8-C9-C10 18°      0.2
4          C1-C2-O4-C5 179°; C2-O4-C5-C6 -177°; C5-C6-O7-C8 170°; C6-O7-C8-C9 66°; O7-C8-C9-C10 -137°  0.3
5          C1-C2-O4-C5 178°; C2-O4-C5-C6 179°; C5-C6-O7-C8 176°; C6-O7-C8-C9 175°; O7-C8-C9-C10 136°   3.7

NNc1ccc2[nH]cc(Oc3ccccc3)c2c1

conformer  shape                                                                           ΔE (kJ/mol)
1          H19-N1-N2-C3 33°; N1-N2-C3-C4 -159°; C8-C9-O10-C11 122°; C9-O10-C11-C12 166°    0.0
2          H19-N1-N2-C3 -83°; N1-N2-C3-C4 -161°; C8-C9-O10-C11 -120°; C9-O10-C11-C12 14°   0.3
3          H19-N1-N2-C3 29°; N1-N2-C3-C4 38°; C8-C9-O10-C11 -117°; C9-O10-C11-C12 -168°    4.9
4          H19-N1-N2-C3 -154°; N1-N2-C3-C4 -165°; C8-C9-O10-C11 118°; C9-O10-C11-C12 168°  7.9
5          H19-N1-N2-C3 32°; N1-N2-C3-C4 -159°; C8-C9-O10-C11 12°; C9-O10-C11-C12 68°      9.2